Conformers (calculated, gas phase, atoms numbered as in the SMILES, hydrogens last, ±0.004 eV)

Cc1cc2nc(F)ccc2c([C@@H](O)c2cc(N(C)C)nnn2)n1:

conformer: shape | ΔE (eV)
1: C10-C11-C12-O13 160°; C11-C12-O13-H31 13°; C11-C12-C14-C15 -94°; C15-C16-N17-C18 7°; hydrogen bond O13-H···N23 1.91 Å | 0.000
2: C10-C11-C12-O13 161°; C11-C12-O13-H31 13°; C11-C12-C14-C15 -92°; C15-C16-N17-C18 169°; hydrogen bond O13-H···N23 1.91 Å | 0.000
3: C10-C11-C12-O13 160°; C11-C12-O13-H31 14°; C11-C12-C14-C15 -95°; C15-C16-N17-C18 -169°; hydrogen bond O13-H···N23 1.91 Å | 0.001
4: C10-C11-C12-O13 161°; C11-C12-O13-H31 13°; C11-C12-C14-C15 -97°; C15-C16-N17-C18 174°; hydrogen bond O13-H···N23 1.91 Å | 0.002
5: C10-C11-C12-O13 56°; C11-C12-O13-H31 108°; C11-C12-C14-C15 72°; C15-C16-N17-C18 169°; hydrogen bond O13-H···N22 1.95 Å | 0.171

C=C[C@@H](N/C=C/C(N)=O)[C@@H]1CO1:

1: C1-C2-C3-N4 -4°; C2-C3-N4-C5 -82°; C3-N4-C5-C6 13°; C5-C6-C7-N8 180°; C6-C7-N8-H20 171° | 0.000
2: C1-C2-C3-N4 120°; C2-C3-N4-C5 -161°; C3-N4-C5-C6 9°; C5-C6-C7-N8 -179°; C6-C7-N8-H20 19° | 0.026
3: C1-C2-C3-N4 124°; C2-C3-N4-C5 63°; C3-N4-C5-C6 13°; C5-C6-C7-N8 179°; C6-C7-N8-H20 15° | 0.036
4: C1-C2-C3-N4 120°; C2-C3-N4-C5 -151°; C3-N4-C5-C6 -159°; C5-C6-C7-N8 180°; C6-C7-N8-H20 -17° | 0.060
5: C1-C2-C3-N4 -6°; C2-C3-N4-C5 -80°; C3-N4-C5-C6 18°; C5-C6-C7-N8 19°; C6-C7-N8-H20 32°; hydrogen bond N4-H···O12 2.13 Å | 0.062

C=C[C@@H](N/C=C\C(N)=O)[C@H]1CO1:

1: C1-C2-C3-N4 -1°; C2-C3-N4-C5 -86°; C3-N4-C5-C6 165°; C5-C6-C7-N8 -178°; C6-C7-N8-H20 -171°; hydrogen bond N4-H···O9 1.95 Å | 0.000
2: C1-C2-C3-N4 0°; C2-C3-N4-C5 -93°; C3-N4-C5-C6 162°; C5-C6-C7-N8 -178°; C6-C7-N8-H20 -16°; hydrogen bond N4-H···O9 1.90 Å | 0.007
3: C1-C2-C3-N4 120°; C2-C3-N4-C5 173°; C3-N4-C5-C6 167°; C5-C6-C7-N8 -179°; C6-C7-N8-H20 -171°; hydrogen bond N4-H···O9 1.92 Å | 0.013
4: C1-C2-C3-N4 119°; C2-C3-N4-C5 -81°; C3-N4-C5-C6 167°; C5-C6-C7-N8 -178°; C6-C7-N8-H20 -177°; hydrogen bond N4-H···O9 1.95 Å | 0.014
5: C1-C2-C3-N4 116°; C2-C3-N4-C5 53°; C3-N4-C5-C6 164°; C5-C6-C7-N8 -179°; C6-C7-N8-H20 -170°; hydrogen bond N4-H···O9 1.88 Å | 0.026

CSC/C=C\CC(=O)N=[N+]=[N-]:

1: C1-S2-C3-C4 -64°; S2-C3-C4-C5 113°; C4-C5-C6-C7 -112°; C5-C6-C7-O8 117°; C6-C7-N9-N10 179° | 0.000
2: C1-S2-C3-C4 68°; S2-C3-C4-C5 -111°; C4-C5-C6-C7 -89°; C5-C6-C7-O8 104°; C6-C7-N9-N10 176° | 0.020
3: C1-S2-C3-C4 -64°; S2-C3-C4-C5 114°; C4-C5-C6-C7 -122°; C5-C6-C7-O8 -61°; C6-C7-N9-N10 -179° | 0.021
4: C1-S2-C3-C4 -66°; S2-C3-C4-C5 110°; C4-C5-C6-C7 101°; C5-C6-C7-O8 97°; C6-C7-N9-N10 177° | 0.021

C[C@@H](N(C)C)S(=O)(=O)c1cc(F)sc1NC(=O)Nc1nc[nH]n1:

1: C1-C2-N3-C4 -97°; C1-C2-S6-O7 -73°; C2-S6-C9-C10 -86°; S13-C14-N15-C16 3°; C14-N15-C16-O17 1°; hydrogen bond N15-H···O7 2.12 Å; hydrogen bond N15-H···N20 1.98 Å | 0.000
2: C1-C2-N3-C4 -117°; C1-C2-S6-O7 42°; C2-S6-C9-C10 92°; S13-C14-N15-C16 0°; C14-N15-C16-O17 0°; hydrogen bond N15-H···O8 2.16 Å; hydrogen bond N15-H···N20 1.98 Å | 0.039
3: C1-C2-N3-C4 63°; C1-C2-S6-O7 -66°; C2-S6-C9-C10 -73°; S13-C14-N15-C16 2°; C14-N15-C16-O17 0°; hydrogen bond N15-H···O7 2.05 Å; hydrogen bond N15-H···N20 1.97 Å | 0.044
4: C1-C2-N3-C4 -19°; C1-C2-S6-O7 -50°; C2-S6-C9-C10 85°; S13-C14-N15-C16 -2°; C14-N15-C16-O17 -1°; hydrogen bond N15-H···O7 2.05 Å; hydrogen bond N15-H···N23 1.97 Å | 0.141
5: C1-C2-N3-C4 -99°; C1-C2-S6-O7 -74°; C2-S6-C9-C10 -83°; S13-C14-N15-C16 4°; C14-N15-C16-O17 -1°; hydrogen bond N15-H···O7 1.93 Å | 0.249

CC(C)(C)CC(=O)CCO:

1: C1-C2-C5-C6 55°; C2-C5-C6-O7 75°; C5-C6-C8-C9 177°; C6-C8-C9-O10 -61°; C8-C9-O10-H26 68°; hydrogen bond O10-H···O7 2.18 Å | 0.000
2: C1-C2-C5-C6 55°; C2-C5-C6-O7 76°; C5-C6-C8-C9 172°; C6-C8-C9-O10 64°; C8-C9-O10-H26 -64°; hydrogen bond O10-H···O7 2.12 Å | 0.002
3: C1-C2-C5-C6 -176°; C2-C5-C6-O7 -12°; C5-C6-C8-C9 169°; C6-C8-C9-O10 65°; C8-C9-O10-H26 -64°; hydrogen bond O10-H···O7 2.12 Å | 0.008
4: C1-C2-C5-C6 -179°; C2-C5-C6-O7 -2°; C5-C6-C8-C9 174°; C6-C8-C9-O10 64°; C8-C9-O10-H26 -66°; hydrogen bond O10-H···O7 2.15 Å | 0.009
5: C1-C2-C5-C6 -176°; C2-C5-C6-O7 -82°; C5-C6-C8-C9 -156°; C6-C8-C9-O10 72°; C8-C9-O10-H26 -159° | 0.100